Bonds broken and formed (computed, isolated molecules, 298.15 K, bond dissociation enthalpies in kcal/mol, ±0.4 kcal/mol):

CC(=N)[SiH3] + hydrogen fluoride (F) -> fluoromethane (CF) + N=C[SiH3]
Broken: C-C in CC(=N)[SiH3] 81.7, F-H in hydrogen fluoride (F) 136.3
Formed: C-F in fluoromethane (CF) 110.3, C-H in N=C[SiH3] 87.8
ΔH = 218.0 - 198.1 = 19.9 kcal/mol